# Deprotonation enthalpies (calculated, isolated molecules, 298.15 K, from a machine-learned potential, ±0.6 kcal/mol)

## C=CC(OCC=Cc1ccc(N)cc1)C1CCC1

ion formed,atom,deprotonation enthalpy (kcal/mol)
C=CC(OCC=Cc1ccc([NH-])cc1)C1CCC1,N,356.7

## C=CC(OCC=Cc1ccccc1)B(O)O

ion formed,atom,deprotonation enthalpy (kcal/mol)
C=CC(OCC=Cc1ccccc1)B([O-])O,O,354.9

## C=CC(OCC=Cc1cccs1)C(N)=O

ion formed,atom,deprotonation enthalpy (kcal/mol)
C=C[C-](OCC=Cc1cccs1)C(N)=O,C,355.8
C=CC(OCC=Cc1cccs1)C([NH-])=O,N,355.9

## C=CC(S)OCC=CC

ion formed,atom,deprotonation enthalpy (kcal/mol)
C=CC([S-])OCC=CC,S,345.7

## C=CC(S)OCC=CCC

ion formed,atom,deprotonation enthalpy (kcal/mol)
C=CC([S-])OCC=CCC,S,344.6